A distorted molecule, computed positions (nm), relaxed positions (nm), forces (kJ/mol/nm, ±9) and work on the way back, half of force times distance (kJ/mol). Atoms in the order of the SMILES, hydrogens last

C=C/C=C(\CCl)C(=O)C(C)=O:

{"atoms": ["C", "C", "C", "C", "C", "Cl", "C", "O", "C", "C", "O", "H", "H", "H", "H", "H", "H", "H", "H", "H"],
 "positions": [[-0.3064, -0.0557, -0.1619], [-0.1781, -0.0005, -0.1617], [-0.0949, -0.0013, -0.0478], [0.0287, 0.0573, -0.0464], [0.0904, 0.1276, -0.161], [0.1615, 0.0131, -0.2777], [0.1153, 0.0505, 0.075], [0.2287, 0.0935, 0.0731], [0.0683, -0.0246, 0.203], [0.1702, -0.1085, 0.2696], [-0.0464, -0.0026, 0.2439], [-0.369, -0.055, -0.2465], [-0.3452, -0.0967, -0.0676], [-0.1438, 0.0436, -0.2575], [-0.1313, -0.0473, 0.0405], [0.1653, 0.1945, -0.1296], [0.0131, 0.1858, -0.2213], [0.1291, -0.1484, 0.3625], [0.2531, -0.0475, 0.2911], [0.1949, -0.1915, 0.209]],
 "relaxed_positions": [[-0.3037, -0.0548, -0.16], [-0.1811, -0.0007, -0.1652], [-0.0947, 0.0017, -0.0491], [0.0279, 0.0583, -0.0448], [0.0886, 0.1301, -0.1609], [0.1665, 0.0148, -0.2746], [0.114, 0.0478, 0.0746], [0.2266, 0.0942, 0.0773], [0.065, -0.0215, 0.2026], [0.1665, -0.1071, 0.2718], [-0.0464, -0.0007, 0.2454], [-0.3681, -0.0572, -0.2467], [-0.3416, -0.0976, -0.0682], [-0.1447, 0.0405, -0.2583], [-0.1332, -0.0461, 0.04], [0.167, 0.197, -0.1272], [0.0147, 0.1848, -0.2182], [0.1248, -0.1453, 0.3644], [0.2565, -0.0488, 0.2905], [0.195, -0.1896, 0.2065]],
 "forces": [[2516.0, 758.0, 1683.0], [-2770.0, -721.0, -1871.0], [1401.0, 841.0, -176.0], [-426.0, -344.0, 1107.0], [-2124.0, 445.0, -1512.0], [231.0, -154.0, -77.0], [-256.0, -914.0, -310.0], [255.0, 281.0, 230.0], [-2014.0, 1239.0, -301.0], [-1537.0, -229.0, 1125.0], [1712.0, -550.0, -316.0], [-479.0, 37.0, -807.0], [121.0, 75.0, -531.0], [-68.0, -334.0, 790.0], [-255.0, -303.0, 585.0], [934.0, 573.0, 333.0], [960.0, -717.0, 879.0], [-16.0, 175.0, -83.0], [1243.0, 516.0, 70.0], [572.0, -673.0, -820.0]],
 "work": [[5.3], [7.5], [1.5], [0.9], [2.4], [0.3], [1.5], [0.3], [5.3], [3.9], [-0.8], [-0.2], [0.3], [0.2], [-0.1], [1.9], [2.5], [0.2], [1.8], [0.4]]}

Sum of the work: 35.3 kJ/mol. Energy above the relaxed shape: 35.7 kJ/mol